Bond strengths (computed, isolated molecules, 298.15 K, some bonds left out, ±0.5 kcal/mol):

O=C(O)Nc1cccs1

bond: radicals formed; bond dissociation enthalpy (kcal/mol)
- C-H: O=C(O)Nc1cc[c]s1 + hydrogen atom, [H]; 117.9
- C-H: O=C(O)Nc1[c]ccs1 + hydrogen atom, [H]; 116.3
- C-H: O=C(O)Nc1c[c]cs1 + hydrogen atom, [H]; 115.5
- C-N: [NH]C(=O)O + [c]1cccs1; 113.0
- C-O: O=[C]Nc1cccs1 + hydroxyl radical, [OH]; 109.9
- N-H: O=C(O)[N]c1cccs1 + hydrogen atom, [H]; 85.9
- C-N: O=[C]O + [NH]c1cccs1; 79.6

O=CN(C(=O)O)C1CC1

- C-N: O=C[N]C(=O)O + [CH]1CC1; 111.6
- O-H: [O]C(=O)N(C=O)C1CC1 + hydrogen atom, [H]; 111.1
- C-O: O=[C]N(C=O)C1CC1 + hydroxyl radical, [OH]; 109.3
- C-H: O=CN(C(=O)O)C1[CH]C1 + hydrogen atom, [H]; 108.7
- C-H: O=CN([C]1CC1)C(=O)O + hydrogen atom, [H]; 104.8
- C-H: O=[C]N(C(=O)O)C1CC1 + hydrogen atom, [H]; 97.3
- C-N: O=C[N]C1CC1 + O=[C]O; 95.8
- C-N: formyl radical, [CH]=O + O=C(O)[N]C1CC1; 91.8

C#CCC(O)C(=O)CO

- C-H: [C]#CCC(O)C(=O)CO + hydrogen atom, [H]; 133.8
- C-C: [C]#C + [CH2]C(O)C(=O)CO; 125.3
- O-H: C#CCC([O])C(=O)CO + hydrogen atom, [H]; 107.7
- O-H: C#CCC(O)C(=O)C[O] + hydrogen atom, [H]; 107.1
- C-H: C#C[CH]C(O)C(=O)CO + hydrogen atom, [H]; 89.4
- C-O: C#CC[CH]C(=O)CO + hydroxyl radical, [OH]; 88.3
- C-O: C#CCC(O)C([CH2])=O + hydroxyl radical, [OH]; 88.3
- C-C: C#CCC(O)[C]=O + [CH2]O; 83.7
- C-C: C#CC[CH]O + O=[C]CO; 82.6
- C-H: C#CC[C](O)C(=O)CO + hydrogen atom, [H]; 80.6
- C-H: C#CCC(O)C(=O)[CH]O + hydrogen atom, [H]; 79.8
- C-C: C#C[CH2] + O=C([CH]O)CO; 60.5

C=CC(O)C(=O)CO

- C-H: [CH]=CC(O)C(=O)CO + hydrogen atom, [H]; 111.6
- C-H: C=[C]C(O)C(=O)CO + hydrogen atom, [H]; 109.7
- O-H: C=CC([O])C(=O)CO + hydrogen atom, [H]; 108.2
- O-H: C=CC(O)C(=O)C[O] + hydrogen atom, [H]; 108.1
- C-O: [CH2]C(=O)C(O)C=C + hydroxyl radical, [OH]; 88.5
- C-C: vinyl radical, [CH]=C + O=C([CH]O)CO; 81.9
- C-H: C=CC(O)C(=O)[CH]O + hydrogen atom, [H]; 80.2
- C-O: C=C[CH]C(=O)CO + hydroxyl radical, [OH]; 75.7
- C-H: C=C[C](O)C(=O)CO + hydrogen atom, [H]; 69.6
- C-C: C=C[CH]O + O=[C]CO; 67.4

C=CCC(O)C(=O)CO

- C-H: [CH]=CCC(O)C(=O)CO + hydrogen atom, [H]; 110.9
- C-H: C=[C]CC(O)C(=O)CO + hydrogen atom, [H]; 108.9
- O-H: C=CCC([O])C(=O)CO + hydrogen atom, [H]; 108.1
- O-H: C=CCC(O)C(=O)C[O] + hydrogen atom, [H]; 107.4
- C-C: vinyl radical, [CH]=C + [CH2]C(O)C(=O)CO; 101.8
- C-O: [CH2]C(=O)C(O)CC=C + hydroxyl radical, [OH]; 89.4
- C-O: C=CC[CH]C(=O)CO + hydroxyl radical, [OH]; 88.4
- C-H: C=C[CH]C(O)C(=O)CO + hydrogen atom, [H]; 86.9
- C-C: C=CCC(O)[C]=O + [CH2]O; 84.4
- C-C: C=CC[CH]O + O=[C]CO; 82.8
- C-H: C=CCC(O)C(=O)[CH]O + hydrogen atom, [H]; 80.4
- C-H: C=CC[C](O)C(=O)CO + hydrogen atom, [H]; 79.0
- C-C: allyl radical, [CH2]C=C + O=C([CH]O)CO; 58.0

CC(C)C(O)C(=O)CO

- O-H: CC(C)C(O)C(=O)C[O] + hydrogen atom, [H]; 108.1
- O-H: CC(C)C([O])C(=O)CO + hydrogen atom, [H]; 107.4
- C-H: [CH2]C(C)C(O)C(=O)CO + hydrogen atom, [H]; 102.0
- C-H: C[C](C)C(O)C(=O)CO + hydrogen atom, [H]; 97.3
- C-C: methyl radical, [CH3] + C[CH]C(O)C(=O)CO; 89.3
- C-O: [CH2]C(=O)C(O)C(C)C + hydroxyl radical, [OH]; 88.9
- C-O: CC(C)[CH]C(=O)CO + hydroxyl radical, [OH]; 88.2
- C-C: CC(C)[CH]O + O=[C]CO; 84.2
- C-C: CC(C)C(O)[C]=O + [CH2]O; 84.0
- C-H: CC(C)C(O)C(=O)[CH]O + hydrogen atom, [H]; 80.6
- C-H: CC(C)[C](O)C(=O)CO + hydrogen atom, [H]; 78.7
- C-C: isopropyl radical, C[CH]C + O=C([CH]O)CO; 71.0

CC(O)C(=O)CO

- O-H: CC(O)C(=O)C[O] + hydrogen atom, [H]; 107.6
- O-H: CC([O])C(=O)CO + hydrogen atom, [H]; 106.8
- C-H: [CH2]C(O)C(=O)CO + hydrogen atom, [H]; 102.5
- C-O: [CH2]C(=O)C(C)O + hydroxyl radical, [OH]; 88.8
- C-O: C[CH]C(=O)CO + hydroxyl radical, [OH]; 86.8
- C-C: CC(O)[C]=O + [CH2]O; 83.5
- C-C: C[CH]O + O=[C]CO; 83.1
- C-H: CC(O)C(=O)[CH]O + hydrogen atom, [H]; 80.6
- C-H: C[C](O)C(=O)CO + hydrogen atom, [H]; 77.5
- C-C: methyl radical, [CH3] + O=C([CH]O)CO; 72.4

CN(C)C(O)C(=O)CO

- O-H: CN(C)C(O)C(=O)C[O] + hydrogen atom, [H]; 108.3
- C-H: [CH2]N(C)C(O)C(=O)CO + hydrogen atom, [H]; 95.0
- C-O: [CH2]C(=O)C(O)N(C)C + hydroxyl radical, [OH]; 88.8
- C-C: CN(C)C(O)[C]=O + [CH2]O; 85.6
- C-C: CN(C)[CH]O + O=[C]CO; 82.6
- C-N: methyl radical, [CH3] + C[N]C(O)C(=O)CO; 80.5
- C-O: CN(C)[CH]C(=O)CO + hydroxyl radical, [OH]; 78.8
- C-H: CN(C)C(O)C(=O)[CH]O + hydrogen atom, [H]; 78.2
- C-H: CN(C)[C](O)C(=O)CO + hydrogen atom, [H]; 77.2
- C-N: C[N]C + O=C([CH]O)CO; 66.7